# Molecules in contact (calculated, gas phase, best geometry found, against the relaxed molecules far apart, ±0.4 kJ/mol)

pair,energy gained on contact (kJ/mol)
C=CN(C)CC with CCl,15.5
c1ccoc1 with CCl,12.1
N#C/C=C/C#N with c1ccoc1,22.5
CCO with C[N+](=O)[O-],22.1
c1ccccc1 with c1ccoc1,11.2
C[C@@H]1O[C@@H]1N with Nc1ccccc1,29.0

22
C=CN(C)CC and CCl, energy gained on contact 15.5 kJ/mol
C 0.66 2.23 -0.06
C 0.74 0.89 -0.15
N -0.15 -0.03 0.34
C -1.20 0.47 1.21
C 0.38 -1.34 0.67
C 1.18 -1.39 1.97
H -0.12 2.73 0.49
H 1.39 2.84 -0.57
H 1.55 0.44 -0.71
H -1.79 1.21 0.68
H -1.85 -0.36 1.49
H -0.80 0.93 2.12
H 1.01 -1.65 -0.17
H -0.45 -2.04 0.72
H 0.55 -1.13 2.82
H 2.01 -0.68 1.93
H 1.58 -2.38 2.13
C -1.06 -0.06 -2.97
Cl 0.32 -1.17 -3.12
H -1.89 -0.61 -2.55
H -0.77 0.75 -2.30
H -1.30 0.32 -3.96

14
c1ccoc1 and CCl, energy gained on contact 12.1 kJ/mol
C 1.01 0.85 1.15
C 1.86 0.07 0.29
C 1.28 -1.15 0.20
O 0.14 -1.19 0.93
C -0.01 0.03 1.50
H 1.15 1.87 1.45
H 2.77 0.38 -0.19
H 1.54 -2.05 -0.32
H -0.88 0.17 2.11
C -1.65 0.18 -1.52
Cl -3.02 0.45 -0.41
H -1.85 0.73 -2.43
H -0.75 0.54 -1.04
H -1.58 -0.88 -1.72

17
N#C/C=C/C#N and c1ccoc1, energy gained on contact 22.5 kJ/mol
N 1.48 -1.54 -2.63
C 0.93 -0.54 -2.46
C 0.25 0.70 -2.25
C -0.64 0.84 -1.25
C -1.31 2.08 -1.02
N -1.87 3.07 -0.81
H 0.48 1.51 -2.93
H -0.85 0.02 -0.57
C -0.44 -1.50 1.55
C -0.51 -0.21 2.16
C 0.62 0.44 1.77
O 1.38 -0.35 0.96
C 0.72 -1.53 0.85
H -1.15 -2.31 1.64
H -1.28 0.19 2.79
H 1.01 1.42 1.96
H 1.19 -2.28 0.23